**Calculated enthalpies of isomers (isolated molecules, 298.15 K)**

C5H9BrO3S (±0.009 eV)

isomer: relative enthalpy (eV)
CS(=O)(=O)[C@@H]1CO[C@@H](Br)C1: 0.000
CS(=O)(=O)[C@@H]1CO[C@H](Br)C1: 0.054

C16H12N4O2S (±0.04 eV)

O=C(Nc1ccccc1)c1nsc(C(=O)Nc2ccccc2)n1: 0.000
N#C[C@@H]1CCSCCc2cc(C#Cc3nonc3C=O)ncc21: 5.769

C11H12 (±0.009 eV)

C#C[C@H]1C=C[C@@H](CC=C)C=C1: 0.000
C#C[C@H]1C=C[C@H](CC=C)C=C1: 0.000

C6H11NO2 (±0.008 eV)

CC(=O)O/C=C/N(C)C: 0.000
CC(=O)O/C=C\N(C)C: 0.062

C7H10N2O (±0.009 eV)

C#CCC/C(=N\C)C(N)=O: 0.000
C#CCC/C(=N/C)C(N)=O: 0.215

C8H13NO (±0.02 eV)

CC(C)(C)/C=C/[C@@H](O)C#N: 0.000
N/C=C\[C@@H](C=O)C1CCC1: 0.606
N[C@@H](C=O)/C=C/C1CCC1: 0.867
NC[C@@H](C=O)/C=C\C1CC1: 0.975
C=C[C@@H](C=O)/C=C/N(C)C: 1.048
CC#C/C=C\[C@@H](O)N(C)C: 1.694